## Enthalpies of isomers (calculated, isolated molecules, 298.15 K)

### C6H8O5 (±0.2 kcal/mol)

isomer: ΔH relative to the lowest isomer listed (kcal/mol)
- COC(=O)/C=C(/O)CC(=O)O: 4.7
- COC(=O)/C=C(\O)CC(=O)O: 0.0

### C9H17O2PS (±0.2 kcal/mol)

- COC(=O)[C@@H]1CSC[C@H](P(C)C)C1: 0.6
- COC(=O)[C@@H]1CSC[C@@H](P(C)C)C1: 0.0

### C10H19NO2 (±0.2 kcal/mol)

- CC(C)(C)[C@H]1CC[C@@H]([N+](=O)[O-])CC1: 1.8
- CC(C)(C)[C@H]1CC[C@H]([N+](=O)[O-])CC1: 0.0

### C15H17BrN2O2 (±0.3 kcal/mol)

- C=Cc1cc(NC(=O)N[C@@H]2C[C@H]3CCO[C@@H]32)ccc1Br: 26.9
- C=Cc1cc(NC(=O)N[C@@H]2C[C@H]3CCO[C@H]32)ccc1Br: 0.9
- C=Cc1cc(NC(=O)N[C@@H]2C[C@@H]3CCO[C@@H]32)ccc1Br: 0.0

### C11H13NO (±0.2 kcal/mol)

- C=C[C@@H](C)O/C=C/c1ccncc1: 0.7
- C=C[C@@H](C)O/C=C\c1ccncc1: 0.0

### C11H12N2O2S (±0.7 kcal/mol)

- N#CCNS(=O)(=O)c1cccc(C2CC2)c1: 60.2
- N#Cc1cccc(S(=O)(=O)NCC2CC2)c1: 58.0
- C[S@@](=O)COC(=N)Cc1ccc(C#N)cc1: 54.7
- C/N=C(/CS(C)(=O)=O)c1ccc(C#N)cc1: 47.2
- C[S@@](=O)CN(C=O)Cc1ccc(C#N)cc1: 44.6
- CS[C@@H]1C(=O)NC(=O)[C@H]1c1ccc(N)cc1: 0.0

### C7H11NS (±0.19 kcal/mol)

- C=C(C)/N=C\C=C/SC: 3.1
- C=C(C)/N=C/C=C\SC: 0.4
- C=C(C)/N=C\C=C\SC: 0.3
- C=C(C)/N=C/C=C/SC: 0.0

### C3H5N5O (±0.19 kcal/mol)

- Nc1cnn(/C=N/O)n1: 0.8
- Nc1cnn(/C=N\O)n1: 0.0